Calculated vibrations (isolated molecules, harmonic)

**CP(C)[C@@H]1CCS[C@]1(Cl)SC[N+](=O)[O-], C7H13ClNO2PS2**

Vibrational wavenumbers, cm⁻¹: 55, 60, 69, 79, 100, 122, 146, 173, 180, 207, 212, 216, 241, 244, 273, 277, 313, 325, 359, 405, 454, 496, 571, 591, 686, 709, 722, 726, 732, 767, 812, 829, 835, 877, 889, 918, 919, 942, 954, 967, 998, 1036, 1083, 1136, 1201, 1215, 1222, 1291, 1300, 1314, 1318, 1332, 1369, 1397, 1438, 1463, 1468, 1474, 1483, 1488, 1503, 1619, 3021, 3024, 3030, 3060, 3064, 3092, 3111, 3112, 3114, 3130, 3132, 3140, 3172
Zero-point energy: 5.505 eV
Entropy at 298.15 K (vibrations below 60 cm^-1 counted as 60): 544.6 J/(mol K)
Rotational constants (GHz): 0.497, 0.428, 0.365

**O=S(=O)(Nc1ccccc1)c1cnncn1, C9H8N4O2S**

Vibrational wavenumbers, cm⁻¹: 24, 28, 45, 112, 128, 156, 216, 271, 288, 315, 348, 363, 404, 415, 492, 508, 550, 569, 618, 626, 654, 671, 707, 767, 792, 801, 842, 848, 920, 935, 939, 986, 987, 1004, 1008, 1020, 1050, 1063, 1104, 1109, 1173, 1175, 1198, 1225, 1248, 1272, 1305, 1321, 1349, 1398, 1450, 1467, 1509, 1533, 1545, 1584, 1644, 1651, 3180, 3192, 3201, 3213, 3215, 3227, 3228, 3564
Zero-point energy: 4.696 eV
Entropy at 298.15 K (vibrations below 60 cm^-1 counted as 60): 477.9 J/(mol K)
Rotational constants (GHz): 0.697, 0.422, 0.333

**CSc1cc(C2CC2)n[nH]1, C7H10N2S**

Vibrational wavenumbers, cm⁻¹: 23, 48, 99, 138, 165, 174, 264, 310, 382, 437, 518, 539, 667, 684, 721, 722, 799, 814, 833, 909, 927, 978, 993, 996, 1018, 1056, 1084, 1086, 1121, 1130, 1211, 1212, 1224, 1248, 1352, 1354, 1396, 1458, 1466, 1474, 1490, 1496, 1534, 1573, 3054, 3148, 3151, 3151, 3156, 3185, 3239, 3252, 3267, 3671
Zero-point energy: 4.426 eV
Entropy at 298.15 K (vibrations below 60 cm^-1 counted as 60): 419.9 J/(mol K)
Rotational constants (GHz): 3.888, 0.527, 0.515